## Calculated enthalpies of isomers (gas phase, 298.15 K, machine-learned potential, ±0.01 eV)

### C11H17N3O3S

isomer: ΔH relative to the lowest isomer listed (eV)
O[C@H](c1nnno1)[C@@]12CCCSC[C@@H]1CCOC2: 0.082
O[C@H](c1nnno1)[C@]12CCCSC[C@@H]1CCOC2: 0.061
O[C@H](c1nnno1)[C@]12CCCSC[C@H]1CCOC2: 0.048
O[C@H](c1nnno1)[C@@]12CCCSC[C@H]1CCOC2: 0.000

### C4H9BFNO2

CC[C@H]1[C@H](F)[N@@]1B(O)O: 0.144
CC[C@H]1[C@@H](F)[N@@]1B(O)O: 0.048
CC[C@H]1[C@H](F)[N@]1B(O)O: 0.032
CC[C@H]1[C@@H](F)[N@]1B(O)O: 0.000